Calculated isomers of C10H9NO2S (gas phase, 298.15 K, ±0.6 kcal/mol)

isomer,ΔH relative to the lowest isomer listed (kcal/mol)
CSc1cccc2cc(C(=O)O)[nH]c12,0.0
CS(=O)(=O)c1cccc2ccncc12,28.9